## Conformers, computed (gas phase, atoms numbered as in the SMILES, hydrogens last, ±0.004 eV)

### C#CC[C@H]1COC(=O)C1

conformer	shape	energy above the lowest (eV)
1	C2-C3-C4-C5 66°	0.000
2	C2-C3-C4-C5 -61°	0.000
3	C2-C3-C4-C5 60°	0.012
4	C2-C3-C4-C5 179°	0.025
5	C2-C3-C4-C5 -59°	0.044

### C[S@](=O)NC(=S)NB(O)O

conformer	shape	energy above the lowest (eV)
1	C1-S2-N4-C5 57°; S2-N4-C5-S6 -156°; N4-C5-N7-B8 -177°; C5-N7-B8-O9 179°; N7-B8-O9-H16 179°; hydrogen bond N7-H···O3 2.00 Å	0.000
2	C1-S2-N4-C5 -159°; S2-N4-C5-S6 -157°; N4-C5-N7-B8 180°; C5-N7-B8-O9 -1°; N7-B8-O9-H16 0°	0.051
3	C1-S2-N4-C5 -165°; S2-N4-C5-S6 11°; N4-C5-N7-B8 4°; C5-N7-B8-O9 179°; N7-B8-O9-H16 0°; hydrogen bond N4-H···O10 1.92 Å	0.269
4	C1-S2-N4-C5 -164°; S2-N4-C5-S6 16°; N4-C5-N7-B8 7°; C5-N7-B8-O9 178°; N7-B8-O9-H16 -179°; hydrogen bond N4-H···O10 1.94 Å	0.345

### CN(C)C(=O)CO

conformer	shape	energy above the lowest (eV)
1	C1-N2-C4-O5 -2°; N2-C4-C6-O7 -180°; C4-C6-O7-H16 0°; hydrogen bond O7-H···O5 1.93 Å	0.000
2	C1-N2-C4-O5 179°; N2-C4-C6-O7 -61°; C4-C6-O7-H16 -67°	0.200

### COCN(C=O)CSC

conformer	shape	energy above the lowest (eV)
1	C1-O2-C3-N4 71°; O2-C3-N4-C5 -109°; C3-N4-C5-O6 0°; C3-N4-C7-S8 73°; N4-C7-S8-C9 66°	0.000
2	C1-O2-C3-N4 172°; O2-C3-N4-C5 102°; C3-N4-C5-O6 -179°; C3-N4-C7-S8 -75°; N4-C7-S8-C9 -67°	0.018
3	C1-O2-C3-N4 65°; O2-C3-N4-C5 79°; C3-N4-C5-O6 179°; C3-N4-C7-S8 -72°; N4-C7-S8-C9 -66°	0.049
4	C1-O2-C3-N4 -179°; O2-C3-N4-C5 -108°; C3-N4-C5-O6 -2°; C3-N4-C7-S8 72°; N4-C7-S8-C9 65°	0.080

### Nc1nc[nH]c1CCC(=O)N1CCCC[C@H]2CCCCC[C@H]21

conformer	shape	energy above the lowest (eV)
1	H23-N1-C2-N3 -109°; N5-C6-C7-C8 -66°; C6-C7-C8-C9 76°; C7-C8-C9-O10 -6°; C8-C9-N11-C12 2°; hydrogen bond N5-H···O10 1.99 Å	0.000
2	H23-N1-C2-N3 78°; N5-C6-C7-C8 -70°; C6-C7-C8-C9 75°; C7-C8-C9-O10 -7°; C8-C9-N11-C12 2°; hydrogen bond N5-H···O10 2.00 Å	0.005
3	H23-N1-C2-N3 110°; N5-C6-C7-C8 68°; C6-C7-C8-C9 -74°; C7-C8-C9-O10 0°; C8-C9-N11-C12 178°; hydrogen bond N5-H···O10 2.01 Å	0.148
4	H23-N1-C2-N3 1°; N5-C6-C7-C8 -69°; C6-C7-C8-C9 72°; C7-C8-C9-O10 6°; C8-C9-N11-C12 -4°; hydrogen bond N5-H···O10 2.02 Å	0.177
5	H23-N1-C2-N3 129°; N5-C6-C7-C8 111°; C6-C7-C8-C9 178°; C7-C8-C9-O10 -4°; C8-C9-N11-C12 -179°	0.190

### C=C[C@H](Oc1nc(CB(O)O)nn1C(=O)OC)[C@H]1NCCCS1

conformer	shape	energy above the lowest (eV)
1	C1-C2-C3-O4 -111°; C2-C3-O4-C5 85°; C3-O4-C5-N6 1°; N6-C7-C8-B9 -176°; C7-C8-B9-O10 -2°; C3 on C18 equatorial; hydrogen bond O10-H···N12 1.91 Å	0.000
2	C1-C2-C3-O4 13°; C2-C3-O4-C5 83°; C3-O4-C5-N6 6°; N6-C7-C8-B9 172°; C7-C8-B9-O10 5°; C3 on C18 equatorial; hydrogen bond O10-H···N12 1.92 Å	0.193
3	C1-C2-C3-O4 -8°; C2-C3-O4-C5 139°; C3-O4-C5-N6 -39°; N6-C7-C8-B9 43°; C7-C8-B9-O10 -28°; hydrogen bond O10-H···N6 1.98 Å; hydrogen bond N19-H···O15 2.27 Å	0.216
4	C1-C2-C3-O4 -140°; C2-C3-O4-C5 138°; C3-O4-C5-N6 -6°; N6-C7-C8-B9 48°; C7-C8-B9-O10 159°; C3 on C18 equatorial; hydrogen bond O11-H···N6 2.09 Å	0.226
5	C1-C2-C3-O4 -108°; C2-C3-O4-C5 -70°; C3-O4-C5-N6 8°; N6-C7-C8-B9 68°; C7-C8-B9-O10 18°; C3 on C18 equatorial	0.287